Calculated geometry (isolated molecules, Å, at the energy minimum)

30
C10H16N2O2
O 0.419 -2.034 -1.938
N 3.701 -3.588 -0.753
N -1.303 0.328 3.150
C 3.358 -2.811 -1.536
H -1.322 2.273 2.273
H -2.917 1.415 -0.966
H 1.626 -0.381 0.747
C 2.950 -1.807 -2.527
C -2.226 0.835 0.979
H -2.331 -0.253 0.996
C -1.158 1.222 1.999
H -3.180 1.240 1.324
H 0.934 1.122 2.355
H -1.474 2.262 -0.471
H -0.009 -0.968 0.976
H -0.761 0.667 3.934
H -1.624 -0.714 -1.162
H 0.524 2.017 0.914
C 0.276 1.118 1.483
O 2.252 -0.732 -1.911
C 0.314 0.138 -0.868
C 0.574 -0.113 0.629
H -1.200 0.524 -2.322
C -1.154 0.266 -1.262
H -2.269 0.299 3.453
H 2.332 -2.286 -3.283
C -1.962 1.283 -0.458
H 3.833 -1.371 -2.981
C 0.943 -0.998 -1.630
H 0.853 1.048 -1.143

Structure: N#CCOC(=O)[C@H]1CCC[C@@H](N)CC1

26
C12H11NO2
C -1.488 -1.676 0.182
H -1.971 -2.438 0.776
C -0.421 -0.970 0.729
C 1.301 0.717 0.555
H -2.765 -1.973 -1.515
H 1.100 -1.499 2.181
H -1.876 -1.955 2.920
H 0.307 -0.017 3.971
H 1.632 3.510 -2.785
H 3.198 2.817 -2.272
H -1.634 -0.228 -2.884
C -0.847 -1.758 3.178
C -1.931 -1.418 -1.110
C -1.303 -0.452 -1.881
C -0.216 0.254 -1.375
H 2.377 2.220 -3.745
C 2.243 2.613 -2.741
C -0.418 -0.319 3.232
C 0.399 1.259 -2.294
C 0.222 -0.001 -0.066
O -0.150 1.668 -3.287
H -0.420 -2.446 3.890
O 1.617 1.631 -1.907
H -1.157 0.426 2.979
C 0.059 -1.212 2.115
N 2.141 1.246 1.152

Structure: COC(=O)c1cccc(C2CC2)c1C#N

13
C4H6N2S
H 2.285 1.344 -0.699
C -0.029 -0.971 2.454
N -0.181 -0.784 0.073
H -1.003 1.088 -0.283
H -0.249 0.779 -2.678
S 1.554 1.895 -1.675
N 0.686 -1.026 3.360
H 0.956 -0.411 -2.144
H -1.609 -0.022 1.470
C -0.942 -0.875 1.310
C -0.344 0.275 -0.606
H -1.544 -1.783 1.283
C 0.419 0.490 -1.867

Structure: N#CC/N=C/CS